## Isomers, calculated (gas phase, 298.15 K)

### C7H13NO3S (±0.02 eV)

isomer: ΔH relative to the lowest isomer listed (eV)
CS(=O)(=O)CNC(=O)CC1CC1: 0.401
CS(=O)(=O)CC(=O)NCC1CC1: 0.385
CSCC(=O)OC(=O)CN(C)C: 0.021
C=C(C)CC(=O)NCS(C)(=O)=O: 0.000

### C12H12N8 (±0.013 eV)

Cc1ncnc(NN)c1/N=C\c1ncc2c[nH]cc2n1: 0.079
Cc1ncnc(NN)c1/N=C/c1ncc2c[nH]cc2n1: 0.000

### C14H11FN2O (±0.012 eV)

O=C1N[C@H](c2ccc(F)cc2)[C@H]1c1ccncc1: 0.005
O=C1N[C@H](c2ccc(F)cc2)[C@@H]1c1ccncc1: 0.000

### C16H20F3NO3 (±0.014 eV)

C[C@H](O)[C@@H]1C[C@H](OC(F)(F)F)[C@]2(Oc3ccccc3)CC[C@H]2N1: 0.492
C[C@H](O)[C@H]1C[C@H](OC(F)(F)F)[C@@]2(Oc3ccccc3)CC[C@@H]2N1: 0.393
C[C@H](O)[C@H]1C[C@H](OC(F)(F)F)[C@@]2(Oc3ccccc3)CC[C@H]2N1: 0.027
C[C@H](O)[C@H]1C[C@@H](OC(F)(F)F)[C@]2(Oc3ccccc3)CC[C@@H]2N1: 0.000

### C9H11FO2S (±0.01 eV)

O[C@H](S)[C@H](O)Cc1ccc(F)cc1: 0.022
O[C@@H](Cc1ccc(F)cc1)[C@H](O)S: 0.000

### C8H15BO3 (±0.02 eV)

C=C[C@H](CO)C[C@H](C=C)B(O)O: 1.640
OB(O)[C@@H]1CC[C@@H]([C@H]2CO2)CC1: 1.232
COC[C@H]1C=CCC[C@H]1B(O)O: 1.115
CC(=O)C[C@H]1CC[C@@H](B(O)O)C1: 0.197
CC(=O)[C@@H]1CC[C@@H](B(O)O)CC1: 0.000

### C10H16O2 (±0.01 eV)

CC(=O)[C@@H]1CCCC[C@@H]1C(C)=O: 0.098
CC(=O)[C@H]1CCCC[C@@H]1C(C)=O: 0.000

### C16H13NS (±0.03 eV)

c1ccc(Cc2nc(-c3ccccc3)cs2)cc1: 0.049
Nc1ccc(-c2cccc(-c3cccs3)c2)cc1: 0.000